Geometry (calculated, isolated molecules, Å, at the energy minimum):

**O=C(/C=C/OC(F)(F)F)C[SiH3], C5H7F3O2Si**

18
C5H7F3O2Si
O 1.2072 1.6915 0.1330
C 0.3688 1.0946 -0.5152
C -0.5134 0.0716 0.1001
C -0.3905 -0.1833 1.3997
O -1.1969 -1.1169 1.9980
C -0.9842 -1.3129 3.3225
F 0.2542 -1.7312 3.5686
F -1.1734 -0.1992 4.0250
F -1.8352 -2.2277 3.7318
C 0.1943 1.3207 -1.9872
Si 1.1367 0.0389 -2.9998
H -1.2419 -0.4540 -0.5006
H 0.3300 0.3251 2.0251
H 0.5789 2.3080 -2.2391
H -0.8591 1.2578 -2.2663
H 0.6055 -1.3071 -2.7096
H 2.5672 0.0878 -2.6545
H 0.9518 0.3363 -4.4316

Rotational constants (GHz): 2.366, 0.330, 0.316

**O=C(/C=C\OC(F)(F)F)C[SiH3], C5H7F3O2Si**

18
C5H7F3O2Si
O -0.8860 1.5271 2.5430
C -0.5953 0.7679 1.6367
C -1.5695 0.6088 0.5277
C -1.4955 -0.1267 -0.5814
O -0.4142 -0.9276 -0.8753
C -0.4332 -1.5115 -2.0979
F -0.4858 -0.6118 -3.0758
F -1.4806 -2.3191 -2.2457
F 0.6709 -2.2150 -2.2193
C 0.7197 0.0505 1.6149
Si 2.0019 0.9835 0.5932
H -2.4715 1.1903 0.6519
H -2.2899 -0.1405 -1.3130
H 1.0861 0.0016 2.6398
H 0.6266 -0.9546 1.2090
H 2.2889 2.2757 1.2397
H 1.4943 1.2255 -0.7703
H 3.2332 0.1757 0.5227

Rotational constants (GHz): 1.528, 0.548, 0.454

**O=C(/C=C/OC(F)(F)F)Cc1ccco1, C9H7F3O3**

22
C9H7F3O3
O -0.3837 1.5998 -1.9961
C -0.4639 0.5626 -1.3711
C -0.8938 0.5158 0.0448
C -1.2107 1.6551 0.6535
O -1.6160 1.6452 1.9637
C -1.9262 2.8546 2.4910
F -2.2932 2.6634 3.7389
F -2.9211 3.4426 1.8315
F -0.8888 3.6871 2.4668
C -0.1232 -0.7720 -2.0173
C 0.8949 -1.5319 -1.2449
C 2.2517 -1.5257 -1.2453
C 2.6615 -2.4432 -0.2244
C 1.5224 -2.9324 0.3187
O 0.4311 -2.3894 -0.2892
H -0.9437 -0.4300 0.5645
H -1.1625 2.6145 0.1579
H -1.0362 -1.3670 -2.0875
H 0.2368 -0.5647 -3.0215
H 2.8796 -0.9399 -1.8929
H 3.6651 -2.7033 0.0596
H 1.3199 -3.6411 1.0994

Rotational constants (GHz): 1.170, 0.246, 0.222